## Enthalpies of homolysis, calculated (isolated molecules, 298.15 K, some bonds left out, from a machine-learned potential, ±0.7 kcal/mol)

### CN(C)C(C=NO)(Cc1c[nH]nn1)NOC(F)F

bond: radicals formed; enthalpy of homolysis (kcal/mol)
C-F: CN(C)C(C=NO)(Cc1c[nH]nn1)NO[CH]F + [F]; 125.1
C-H: CN(C)C(C=NO)(Cc1[c][nH]nn1)NOC(F)F + [H]; 121.5
C-C: [CH2]C(C=NO)(NOC(F)F)N(C)C + [c]1c[nH]nn1; 113.2
N-H: CN(C)C(C=NO)(CC1=C[N]N=N1)NOC(F)F + [H]; 106.0
C-H: CN(C)C([C]=NO)(Cc1c[nH]nn1)NOC(F)F + [H]; 105.1
C-H: CN(C)C(C=NO)(Cc1c[nH]nn1)NO[C](F)F + [H]; 104.3
C-H: CN(C)C([CH]c1c[nH]nn1)(C=NO)NOC(F)F + [H]; 94.0
C-H: [CH2]N(C)C(C=NO)(Cc1c[nH]nn1)NOC(F)F + [H]; 92.9
N-H: CN(C)C(C=NO)(Cc1c[nH]nn1)[N]OC(F)F + [H]; 87.4
O-H: CN(C)C(C=N[O])(Cc1c[nH]nn1)NOC(F)F + [H]; 83.3
C-N: [CH3] + C[N]C(C=NO)(Cc1c[nH]nn1)NOC(F)F; 79.0
C-O: CN(C)C(C=NO)(Cc1c[nH]nn1)N[O] + F[CH]F; 70.5
N-O: CN(C)C([NH])(C=NO)Cc1c[nH]nn1 + [O]C(F)F; 62.6
C-N: C[N]C + ON=C[C](Cc1c[nH]nn1)NOC(F)F; 60.4
N-O: CN(C)C(C=[N])(Cc1c[nH]nn1)NOC(F)F + [OH]; 60.1
C-C: CN(C)[C](C=NO)NOC(F)F + [CH2]c1c[nH]nn1; 57.4
C-N: CN(C)[C](C=NO)Cc1c[nH]nn1 + [NH]OC(F)F; 53.2

### CN(C)C(CN)(c1nnon1)n1nnc([Si](C)(C)C)n1

C-Si: CN(C)C(CN)(c1nnon1)n1n[c]nn1 + C[Si](C)C; 115.3
C-C: CN(C)[C](CN)n1nnc([Si](C)(C)C)n1 + [c]1nnon1; 103.6
C-H: [CH2][Si](C)(C)c1nnn(C(CN)(c2nnon2)N(C)C)n1 + [H]; 101.6
N-H: CN(C)C(C[NH])(c1nnon1)n1nnc([Si](C)(C)C)n1 + [H]; 101.5
C-H: [CH2]N(C)C(CN)(c1nnon1)n1nnc([Si](C)(C)C)n1 + [H]; 97.1
C-Si: CN(C)C(CN)(c1nnon1)n1nnc([Si](C)C)n1 + [CH3]; 92.6
C-H: CN(C)C([CH]N)(c1nnon1)n1nnc([Si](C)(C)C)n1 + [H]; 90.8
C-N: [CH2]C(c1nnon1)(N(C)C)n1nnc([Si](C)(C)C)n1 + [NH2]; 88.3
C-N: CN(C)[C](CN)c1nnon1 + C[Si](C)(C)C1=N[N]N=N1; 80.2
C-N: [CH3] + C[N]C(CN)(c1nnon1)n1nnc([Si](C)(C)C)n1; 79.7
C-N: C[N]C + C[Si](C)(C)c1nnn([C](CN)c2nnon2)n1; 68.3
C-C: CN(C)[C](c1nnon1)n1nnc([Si](C)(C)C)n1 + [CH2]N; 66.8

### CN(C)C(CO)C1CCNCC1[N+](=O)[O-]

O-H: CN(C)C(C[O])C1CCNCC1[N+](=O)[O-] + [H]; 102.5
C-H: CN(C)C(CO)C1[CH]CNCC1[N+](=O)[O-] + [H]; 101.2
C-H: CN(C)C(CO)C1CCNC[C]1[N+](=O)[O-] + [H]; 98.8
N-H: CN(C)C(CO)C1CC[N]CC1[N+](=O)[O-] + [H]; 96.5
C-H: CN(C)C(CO)[C]1CCNCC1[N+](=O)[O-] + [H]; 96.1
C-O: [CH2]C(C1CCNCC1[N+](=O)[O-])N(C)C + [OH]; 93.9
C-H: CN(C)C(CO)C1C[CH]NCC1[N+](=O)[O-] + [H]; 93.8
C-H: CN(C)C([CH]O)C1CCNCC1[N+](=O)[O-] + [H]; 92.0
C-H: [CH2]N(C)C(CO)C1CCNCC1[N+](=O)[O-] + [H]; 91.5
C-H: CN(C)[C](CO)C1CCNCC1[N+](=O)[O-] + [H]; 91.3
C-H: CN(C)C(CO)C1CCN[CH]C1[N+](=O)[O-] + [H]; 90.6
C-N: [CH3] + C[N]C(CO)C1CCNCC1[N+](=O)[O-]; 77.5
C-C: CN(C)[CH]CO + O=[N+]([O-])C1[CH]CCNC1; 77.3
C-C: CN(C)[CH]C1CCNCC1[N+](=O)[O-] + [CH2]O; 76.6
C-N: C[N]C + O=[N+]([O-])C1CNCCC1[CH]CO; 76.1

### CN(C)C(Cl)C(CO)[Si](C)(C[Si](C)(C)C)C(=O)c1nnno1

O-H: CN(C)C(Cl)C(C[O])[Si](C)(C[Si](C)(C)C)C(=O)c1nnno1 + [H]; 108.5
C-H: [CH2][Si](C[Si](C)(C)C)(C(=O)c1nnno1)C(CO)C(Cl)N(C)C + [H]; 105.0
C-H: [CH2][Si](C)(C)C[Si](C)(C(=O)c1nnno1)C(CO)C(Cl)N(C)C + [H]; 103.7
C-H: CN(C)C(Cl)C(CO)[Si](C)([CH][Si](C)(C)C)C(=O)c1nnno1 + [H]; 101.2
C-H: [CH2]N(C)C(Cl)C(CO)[Si](C)(C[Si](C)(C)C)C(=O)c1nnno1 + [H]; 98.9
C-H: CN(C)[C](Cl)C(CO)[Si](C)(C[Si](C)(C)C)C(=O)c1nnno1 + [H]; 97.6
C-H: CN(C)C(Cl)[C](CO)[Si](C)(C[Si](C)(C)C)C(=O)c1nnno1 + [H]; 96.8
C-O: [CH2]C(C(Cl)N(C)C)[Si](C)(C[Si](C)(C)C)C(=O)c1nnno1 + [OH]; 96.7
C-Si: CN(C)C(Cl)C(CO)[Si](C)C(=O)c1nnno1 + [CH2][Si](C)(C)C; 95.1
C-H: CN(C)C(Cl)C([CH]O)[Si](C)(C[Si](C)(C)C)C(=O)c1nnno1 + [H]; 95.0
C-Si: [CH2][Si](C)(C(=O)c1nnno1)C(CO)C(Cl)N(C)C + C[Si](C)C; 94.4
C-Si: CN(C)C(Cl)C(CO)[Si](C)(C[Si](C)C)C(=O)c1nnno1 + [CH3]; 92.9
C-Si: CN(C)C(Cl)C(CO)[Si](C[Si](C)(C)C)C(=O)c1nnno1 + [CH3]; 90.3
C-Si: CN(C)C(Cl)[CH]CO + C[Si](C[Si](C)(C)C)C(=O)c1nnno1; 88.4
C-Si: CN(C)C(Cl)C(CO)[Si](C)C[Si](C)(C)C + O=[C]c1nnno1; 88.4
C-Cl: CN(C)[CH]C(CO)[Si](C)(C[Si](C)(C)C)C(=O)c1nnno1 + [Cl]; 86.3
C-C: CN(C)[CH]Cl + C[Si](C)(C)C[Si](C)([CH]CO)C(=O)c1nnno1; 85.6
C-N: C[N]C + C[Si](C)(C)C[Si](C)(C(=O)c1nnno1)C([CH]Cl)CO; 85.1
C-N: [CH3] + C[N]C(Cl)C(CO)[Si](C)(C[Si](C)(C)C)C(=O)c1nnno1; 84.2

### CN(C)C(N)c1ccc(OC(F)(F)F)s1

C-F: CN(C)C(N)c1ccc(O[C](F)F)s1 + [F]; 128.4
C-H: CN(C)C(N)c1c[c]c(OC(F)(F)F)s1 + [H]; 117.2
C-H: CN(C)C(N)c1[c]cc(OC(F)(F)F)s1 + [H]; 115.1
C-O: CN(C)C(N)c1cc[c]s1 + [O]C(F)(F)F; 110.2
N-H: CN(C)C([NH])c1ccc(OC(F)(F)F)s1 + [H]; 103.1
C-C: CN(C)[CH]N + FC(F)(F)Oc1cc[c]s1; 101.9
C-H: [CH2]N(C)C(N)c1ccc(OC(F)(F)F)s1 + [H]; 93.1
C-N: [CH3] + C[N]C(N)c1ccc(OC(F)(F)F)s1; 81.5
C-H: CN(C)[C](N)c1ccc(OC(F)(F)F)s1 + [H]; 80.3
C-N: CN(C)[CH]c1ccc(OC(F)(F)F)s1 + [NH2]; 72.7
C-O: CN(C)C(N)c1ccc([O])s1 + F[C](F)F; 65.3
C-N: C[N]C + N[CH]c1ccc(OC(F)(F)F)s1; 62.6

### CN(C)C(Nc1cccc(O)c1)C1CCCCCCS1

C-H: CN(C)C(Nc1cc[c]c(O)c1)C1CCCCCCS1 + [H]; 114.3
C-H: CN(C)C(Nc1[c]ccc(O)c1)C1CCCCCCS1 + [H]; 113.3
C-H: CN(C)C(Nc1[c]c(O)ccc1)C1CCCCCCS1 + [H]; 112.6
C-H: CN(C)C(Nc1c[c]cc(O)c1)C1CCCCCCS1 + [H]; 112.4
C-O: CN(C)C(Nc1c[c]ccc1)C1CCCCCCS1 + [OH]; 111.2
C-N: CN(C)C([NH])C1CCCCCCS1 + Oc1c[c]ccc1; 99.1
C-H: CN(C)C(Nc1cccc(O)c1)C1CCCC[CH]CS1 + [H]; 97.1
C-H: CN(C)C(Nc1cccc(O)c1)C1CCC[CH]CCS1 + [H]; 95.7
C-H: CN(C)C(Nc1cccc(O)c1)C1[CH]CCCCCS1 + [H]; 94.9
C-H: CN(C)C(Nc1cccc(O)c1)C1CC[CH]CCCS1 + [H]; 94.4
C-H: CN(C)C(Nc1cccc(O)c1)C1C[CH]CCCCS1 + [H]; 94.4
C-H: [CH2]N(C)C(Nc1cccc(O)c1)C1CCCCCCS1 + [H]; 91.8
C-H: CN(C)C(Nc1cccc(O)c1)C1CCCCC[CH]S1 + [H]; 91.5
C-H: CN(C)[C](Nc1cccc(O)c1)C1CCCCCCS1 + [H]; 90.2
N-H: CN(C)C([N]c1cccc(O)c1)C1CCCCCCS1 + [H]; 88.6
C-H: CN(C)C(Nc1cccc(O)c1)[C]1CCCCCCS1 + [H]; 87.5
O-H: CN(C)C(Nc1cccc([O])c1)C1CCCCCCS1 + [H]; 86.3
C-N: [CH3] + C[N]C(Nc1cccc(O)c1)C1CCCCCCS1; 77.2
C-C: CN(C)[CH]Nc1cccc(O)c1 + [CH]1CCCCCCS1; 72.7
C-N: C[N]C + Oc1cccc(N[CH]C2CCCCCCS2)c1; 71.5
C-N: CN(C)[CH]C1CCCCCCS1 + [NH]c1cccc(O)c1; 66.9

### CN(C)C(OC(F)(F)F)C(C)(C)CC(=O)c1ncn[nH]1

C-F: CN(C)C(O[C](F)F)C(C)(C)CC(=O)c1ncn[nH]1 + [F]; 127.8
C-H: CN(C)C(OC(F)(F)F)C(C)(C)CC(=O)c1n[c]n[nH]1 + [H]; 119.0
N-H: CN(C)C(OC(F)(F)F)C(C)(C)CC(=O)C1=NC=N[N]1 + [H]; 111.0
C-C: CN(C)C(OC(F)(F)F)C(C)(C)C[C]=O + [c]1ncn[nH]1; 107.8
C-O: CN(C)C([O])C(C)(C)CC(=O)c1ncn[nH]1 + F[C](F)F; 103.6
C-H: [CH2]C(C)(CC(=O)c1ncn[nH]1)C(OC(F)(F)F)N(C)C + [H]; 100.3
C-H: CN(C)[C](OC(F)(F)F)C(C)(C)CC(=O)c1ncn[nH]1 + [H]; 99.0
C-O: CN(C)[CH]C(C)(C)CC(=O)c1ncn[nH]1 + [O]C(F)(F)F; 97.0
C-H: [CH2]N(C)C(OC(F)(F)F)C(C)(C)CC(=O)c1ncn[nH]1 + [H]; 94.2
C-H: CN(C)C(OC(F)(F)F)C(C)(C)[CH]C(=O)c1ncn[nH]1 + [H]; 93.4
C-C: [CH2]C(C)(C)C(OC(F)(F)F)N(C)C + O=[C]c1ncn[nH]1; 91.6
C-C: C[C](CC(=O)c1ncn[nH]1)C(OC(F)(F)F)N(C)C + [CH3]; 84.2
C-C: CN(C)[CH]OC(F)(F)F + C[C](C)CC(=O)c1ncn[nH]1; 83.0
C-N: C[N]C + CC(C)([CH]OC(F)(F)F)CC(=O)c1ncn[nH]1; 82.6
C-N: [CH3] + C[N]C(OC(F)(F)F)C(C)(C)CC(=O)c1ncn[nH]1; 79.6
C-C: C[C](C)C(OC(F)(F)F)N(C)C + [CH2]C(=O)c1ncn[nH]1; 79.0